**Deprotonation enthalpies of C=CSC(C=C)C(=O)O (calculated, isolated molecules, 298.15 K, ±2 kJ/mol)**

| ion formed | atom | deprotonation enthalpy (kJ/mol) |
| --- | --- | --- |
| C=CSC(C=C)C(=O)[O-] | O | 1398.2 |
| C=CS[C-](C=C)C(=O)O | C | 1424.7 |